**Isomers (computed, gas phase, 298.15 K)**

C10H18N2OS2 (±0.011 eV)

isomer: relative enthalpy (eV)
CN(C)[C@H]1SC[C@H]2CSCC[C@]21/C=N/O: 0.000
CN(C)[C@H]1SC[C@H]2CSCC[C@@]21/C=N/O: 0.006
CN(C)[C@H]1SC[C@@H]2CSCC[C@]21/C=N\O: 0.063
CN(C)[C@H]1SC[C@H]2CSCC[C@]21/C=N\O: 0.131

C8H13BrO (±0.009 eV)

Br[C@H]1CCC[C@H](C2CC2)O1: 0.000
Br[C@H]1CCC[C@@H](C2CC2)O1: 0.158

C9H13O2P (±0.01 eV)

C=C/C=C(\C(C)=O)C(=O)P(C)C: 0.000
C=C/C=C(/C(C)=O)C(=O)P(C)C: 0.018

C13H19NO2S (±0.012 eV)

CS(=O)(=O)[C@H]1CCC[C@@H](Cc2ccccc2)N1: 0.000
CS(=O)(=O)[C@H]1CCC[C@H](Cc2ccccc2)N1: 0.030

C8H13NO2 (±0.009 eV)

C=C/C=C(/OC)C(=O)N(C)C: 0.000
C=C/C=C(\OC)C(=O)N(C)C: 0.040

C11H16BNO2 (±0.011 eV)

Nc1ccc([C@H]2CC[C@@H](B(O)O)C2)cc1: 0.000
Nc1ccc([C@H]2CC[C@H](B(O)O)C2)cc1: 0.006

C17H15FN4O2 (±0.04 eV)

CC(C)(C)c1ncncc1C(=O)Oc1cnc2cc(F)ccc2n1: 0.000
CC(=O)c1noc(Cc2c(F)cccc2CNc2ccccn2)n1: 0.986

C12H21BrN2O3S (±0.013 eV)

CC(=O)N(C/C=N\O)[C@]1(Br)CCC[C@H](CO)CCS1: 0.000
CC(=O)N(C/C=N/O)[C@]1(Br)CCC[C@@H](CO)CCS1: 0.010
CC(=O)N(C/C=N\O)[C@]1(Br)CCC[C@@H](CO)CCS1: 0.024
CC(=O)N(C/C=N/O)[C@]1(Br)CCC[C@H](CO)CCS1: 0.062